**Calculated conformers (isolated molecules, atoms numbered as in the SMILES, hydrogens last, machine-learned potential, ±0.004 eV)**

COC(=O)[C@H]1SS[C@](C#N)(CCl)[C@H]1Br:

{"conformer": "1", "shape": "C1-O2-C3-O4 1°; O2-C3-C5-S6 -84°; S7-C8-C11-Cl12 -61°", "energy_above_the_lowest_ev": 0.000}
{"conformer": "2", "shape": "C1-O2-C3-O4 1°; O2-C3-C5-S6 -89°; S7-C8-C11-Cl12 -177°", "energy_above_the_lowest_ev": 0.017}
{"conformer": "3", "shape": "C1-O2-C3-O4 1°; O2-C3-C5-S6 -87°; S7-C8-C11-Cl12 63°", "energy_above_the_lowest_ev": 0.035}
{"conformer": "4", "shape": "C1-O2-C3-O4 -3°; O2-C3-C5-S6 -178°; S7-C8-C11-Cl12 -171°", "energy_above_the_lowest_ev": 0.062}
{"conformer": "5", "shape": "C1-O2-C3-O4 1°; O2-C3-C5-S6 7°; S7-C8-C11-Cl12 -172°", "energy_above_the_lowest_ev": 0.084}

COC(=O)[C@H]1SS[C@@](C#N)(CCl)[C@@H]1Br:

{"conformer": "1", "shape": "C1-O2-C3-O4 2°; O2-C3-C5-S6 77°; S7-C8-C11-Cl12 58°", "energy_above_the_lowest_ev": 0.000}
{"conformer": "2", "shape": "C1-O2-C3-O4 2°; O2-C3-C5-S6 78°; S7-C8-C11-Cl12 -61°", "energy_above_the_lowest_ev": 0.003}
{"conformer": "3", "shape": "C1-O2-C3-O4 -2°; O2-C3-C5-S6 -89°; S7-C8-C11-Cl12 59°", "energy_above_the_lowest_ev": 0.059}
{"conformer": "4", "shape": "C1-O2-C3-O4 -1°; O2-C3-C5-S6 -90°; S7-C8-C11-Cl12 -61°", "energy_above_the_lowest_ev": 0.077}

COC(=O)[C@H]1Sc2cc(NS(=O)(=O)c3ccncn3)ncc21:

{"conformer": "1", "shape": "C1-O2-C3-O4 2°; O2-C3-C5-S6 73°; C8-C9-N10-S11 39°; C9-N10-S11-O12 -57°; N10-S11-C14-C15 -132°", "energy_above_the_lowest_ev": 0.000}
{"conformer": "2", "shape": "C1-O2-C3-O4 2°; O2-C3-C5-S6 72°; C8-C9-N10-S11 38°; C9-N10-S11-O12 -58°; N10-S11-C14-C15 -128°", "energy_above_the_lowest_ev": 0.001}
{"conformer": "3", "shape": "C1-O2-C3-O4 2°; O2-C3-C5-S6 69°; C8-C9-N10-S11 -41°; C9-N10-S11-O12 -172°; N10-S11-C14-C15 128°", "energy_above_the_lowest_ev": 0.005}
{"conformer": "4", "shape": "C1-O2-C3-O4 0°; O2-C3-C5-S6 -148°; C8-C9-N10-S11 43°; C9-N10-S11-O12 173°; N10-S11-C14-C15 -129°", "energy_above_the_lowest_ev": 0.033}
{"conformer": "5", "shape": "C1-O2-C3-O4 0°; O2-C3-C5-S6 -154°; C8-C9-N10-S11 -40°; C9-N10-S11-O12 55°; N10-S11-C14-C15 131°", "energy_above_the_lowest_ev": 0.035}